**Bond strengths of N#CC(O)=CC(=O)CCCl, calculated (gas phase, 298.15 K, some bonds left out, from a machine-learned potential, ±2 kJ/mol)**

{"bond": "C-H", "radicals_formed": "N#CC(O)=[C]C(=O)CCCl + [H] (hydrogen atom)", "bond_dissociation_enthalpy_kj_per_mol": 491}
{"bond": "C-O", "radicals_formed": "N#C[C]=CC(=O)CCCl + [OH] (hydroxyl radical)", "bond_dissociation_enthalpy_kj_per_mol": 465}
{"bond": "C-C", "radicals_formed": "[CH]=C(O)C#N + O=[C]CCCl", "bond_dissociation_enthalpy_kj_per_mol": 449}
{"bond": "C-H", "radicals_formed": "N#CC(O)=CC(=O)C[CH]Cl + [H] (hydrogen atom)", "bond_dissociation_enthalpy_kj_per_mol": 410}
{"bond": "O-H", "radicals_formed": "N#CC([O])=CC(=O)CCCl + [H] (hydrogen atom)", "bond_dissociation_enthalpy_kj_per_mol": 406}
{"bond": "C-H", "radicals_formed": "N#CC(O)=CC(=O)[CH]CCl + [H] (hydrogen atom)", "bond_dissociation_enthalpy_kj_per_mol": 386}
{"bond": "C-C", "radicals_formed": "N#CC(O)=C[C]=O + [CH2]CCl", "bond_dissociation_enthalpy_kj_per_mol": 371}
{"bond": "C-Cl", "radicals_formed": "[CH2]CC(=O)C=C(O)C#N + [Cl] (chlorine atom)", "bond_dissociation_enthalpy_kj_per_mol": 350}
{"bond": "C-C", "radicals_formed": "[CH2]C(=O)C=C(O)C#N + [CH2]Cl", "bond_dissociation_enthalpy_kj_per_mol": 341}